Conformers of O[C@@H]1CCC[C@@H](Cl)[C@]1(F)C(F)(F)F (computed, isolated molecules, atoms numbered as in the SMILES, hydrogens last, ±0.004 eV):

conformer: shape, relative energy (eV)
1: H14-O1-C2-C3 -160°; C6-C8-C10-F11 83°; O1 on C2 axial; Cl7 on C6 equatorial; F9 on C8 axial; C10 on C8 equatorial, 0.000
2: H14-O1-C2-C3 -177°; C6-C8-C10-F11 -74°; O1 on C2 equatorial; Cl7 on C6 axial; F9 on C8 equatorial; C10 on C8 axial, 0.061
3: H14-O1-C2-C3 57°; C6-C8-C10-F11 171°; O1 on C2 equatorial; Cl7 on C6 axial; F9 on C8 equatorial; C10 on C8 axial, 0.147
4: H14-O1-C2-C3 -163°; C6-C8-C10-F11 -43°, 0.261
5: H14-O1-C2-C3 -68°; C6-C8-C10-F11 -173°, 0.325